Bond dissociation enthalpies, calculated (isolated molecules, 298.15 K, ±0.6 kcal/mol)

NC(=O)C1CCCC(Cc2ccccc2)C1:

bond	radicals formed	bond dissociation enthalpy (kcal/mol)
C-N	amino radical, [NH2] + O=[C]C1CCCC(Cc2ccccc2)C1	98.4
C-C	N[C]=O + [CH]1CCCC(Cc2ccccc2)C1	86.5
C-C	NC(=O)C1C[CH]CCC1 + benzyl radical, [CH2]c1ccccc1	77.5
C-C	[CH2]C1CCCC(C(N)=O)C1 + phenyl radical, [c]1ccccc1	103.6
N-H	[NH]C(=O)C1CCCC(Cc2ccccc2)C1 + hydrogen atom, [H]	112.0
C-H	NC(=O)[C]1CCCC(Cc2ccccc2)C1 + hydrogen atom, [H]	91.9
C-H	NC(=O)C1[CH]CCC(Cc2ccccc2)C1 + hydrogen atom, [H]	100.0
C-H	NC(=O)C1C[CH]CC(Cc2ccccc2)C1 + hydrogen atom, [H]	98.8
C-H	NC(=O)C1CC[CH]C(Cc2ccccc2)C1 + hydrogen atom, [H]	99.5
C-H	NC(=O)C1CCC[C](Cc2ccccc2)C1 + hydrogen atom, [H]	96.6
C-H	NC(=O)C1CCCC([CH]c2ccccc2)C1 + hydrogen atom, [H]	88.5
C-H	NC(=O)C1CCCC(Cc2[c]cccc2)C1 + hydrogen atom, [H]	112.3
C-H	NC(=O)C1CCCC(Cc2c[c]ccc2)C1 + hydrogen atom, [H]	112.4
C-H	NC(=O)C1CCCC(Cc2cc[c]cc2)C1 + hydrogen atom, [H]	112.8
C-H	NC(=O)C1[CH]C(Cc2ccccc2)CCC1 + hydrogen atom, [H]	98.3

COS(=O)(=O)c1ccccc1:

bond	radicals formed	bond dissociation enthalpy (kcal/mol)
C-O	methyl radical, [CH3] + [O]S(=O)(=O)c1ccccc1	86.8
O-S	methoxy radical, C[O] + O=[S](=O)c1ccccc1	80.3
C-S	CO[S](=O)=O + phenyl radical, [c]1ccccc1	88.7
C-H	[CH2]OS(=O)(=O)c1ccccc1 + hydrogen atom, [H]	100.5
C-H	COS(=O)(=O)c1[c]cccc1 + hydrogen atom, [H]	114.9
C-H	COS(=O)(=O)c1c[c]ccc1 + hydrogen atom, [H]	113.3
C-H	COS(=O)(=O)c1cc[c]cc1 + hydrogen atom, [H]	113.1

CSN1CCC(Cc2ccccc2)CC1:

bond	radicals formed	bond dissociation enthalpy (kcal/mol)
C-S	methyl radical, [CH3] + [S]N1CCC(Cc2ccccc2)CC1	57.8
N-S	C[S] + c1ccc(CC2CC[N]CC2)cc1	62.5
C-C	CSN1CC[CH]CC1 + benzyl radical, [CH2]c1ccccc1	77.9
C-C	[CH2]C1CCN(SC)CC1 + phenyl radical, [c]1ccccc1	103.6
C-H	[CH2]SN1CCC(Cc2ccccc2)CC1 + hydrogen atom, [H]	94.0
C-H	CSN1[CH]CC(Cc2ccccc2)CC1 + hydrogen atom, [H]	92.8
C-H	CSN1C[CH]C(Cc2ccccc2)CC1 + hydrogen atom, [H]	100.7
C-H	CSN1CC[C](Cc2ccccc2)CC1 + hydrogen atom, [H]	98.0
C-H	CSN1CCC([CH]c2ccccc2)CC1 + hydrogen atom, [H]	89.8
C-H	CSN1CCC(Cc2[c]cccc2)CC1 + hydrogen atom, [H]	112.4
C-H	CSN1CCC(Cc2c[c]ccc2)CC1 + hydrogen atom, [H]	112.4
C-H	CSN1CCC(Cc2cc[c]cc2)CC1 + hydrogen atom, [H]	112.9